Bonds broken and formed (computed, isolated molecules, 298.15 K, bond dissociation enthalpies in kcal/mol, from a machine-learned potential, ±0.5 kcal/mol):

Cc1[nH]ncc1C=NO + CCl → CC + ON=Cc1cn[nH]c1Cl; broken C-C in Cc1[nH]ncc1C=NO 112.0, C-Cl in CCl 83.6; formed C-C in CC 90.0, C-Cl in ON=Cc1cn[nH]c1Cl 100.5; ΔH 195.6 - 190.5 = 5.1 kcal/mol

Cc1[nH]ncc1CCO + Cl → OCCCl + Cc1ccn[nH]1; broken C-C in Cc1[nH]ncc1CCO 111.5, Cl-H in Cl 103.0; formed C-Cl in OCCCl 86.0, C-H in Cc1ccn[nH]1 120.4; ΔH 214.5 - 206.4 = 8.1 kcal/mol

Cc1[nH]nnc1[N+](=O)[O-] + OO → O=[N+]([O-])c1nn[nH]c1O + CO; broken C-C in Cc1[nH]nnc1[N+](=O)[O-] 117.4, O-O in OO 50.1; formed C-O in O=[N+]([O-])c1nn[nH]c1O 125.3, C-O in CO 91.8; ΔH 167.5 - 217.1 = -49.6 kcal/mol